Tautomeric equilibria (calculated, gas phase, 298.15 K, ±0.6 kcal/mol)

tautomer A,tautomer B,ΔH (A to B) (kcal/mol),ΔG (A to B) (kcal/mol)
CC(=O)Nc1ccc(C(F)(F)F)[nH]1,CC(O)=Nc1ccc(C(F)(F)F)[nH]1,11.1,11.7
CC(=O)Nc1ccc(C(F)(F)F)[nH]1,C=C(O)Nc1ccc(C(F)(F)F)[nH]1,26.8,27.0
CC(=O)Nc1ccc(C(F)(F)F)[nH]1,CC(O)=NC1=NC(C(F)(F)F)=CC1,14.8,15.5
CC(=O)Nc1ccc(C(F)(F)F)[nH]1,CC(=O)N=C1CC=C(C(F)(F)F)N1,12.5,12.8
C[Si](C)(C)CC(=O)c1ccc(N)cc1,C[Si](C)(C)CC(=O)C1=CCC(=N)C=C1,27.3,26.9
C[Si](C)(C)CC(=O)c1ccc(N)cc1,C[Si](C)(C)C=C(O)c1ccc(N)cc1,13.3,12.8
C[Si](C)(C)CC(=O)c1ccc(N)cc1,C[Si](C)(C)CC(=O)C1C=CC(=N)C=C1,29.2,29.1
C[Si](C)(C)CC(=O)c1ccc(N)cc1,C[Si](C)(C)CC(O)=C1C=CC(=N)C=C1,28.1,28.2
CC(C)COC(=O)c1cccc(C(N)=O)c1,CC(C)COC(=O)c1cccc(C(=N)O)c1,11.7,12.1